Computed geometry (gas phase, Å, at the energy minimum)

CO[C@@]1(NN)C[C@@H](C)C[C@@H](C(C)=O)O1, C9H18N2O3

Rotational constants (GHz): 0.754, 0.602, 0.458

32
CO[C@@]1(NN)C[C@@H](C)C[C@@H](C(C)=O)O1 C9H18N2O3
C -1.928 -1.284 -1.751
O -0.778 -1.929 -1.226
C 0.093 -1.142 -0.452
N 0.951 -2.018 0.301
N 0.275 -3.027 1.042
C 0.948 -0.226 -1.317
C 1.733 0.793 -0.494
C 2.465 1.774 -1.395
C 0.772 1.507 0.448
C -0.008 0.492 1.272
C -1.001 1.203 2.176
C -2.466 1.073 1.870
O -0.579 1.873 3.092
O -0.724 -0.406 0.432
H -2.394 -2.004 -2.417
H -2.622 -1.011 -0.959
H -1.669 -0.391 -2.321
H 1.591 -2.480 -0.329
H -0.002 -2.617 1.923
H -0.573 -3.288 0.548
H 0.288 0.304 -2.006
H 1.618 -0.841 -1.921
H 2.462 0.253 0.115
H 1.758 2.330 -2.013
H 3.036 2.494 -0.807
H 3.157 1.256 -2.060
H 0.067 2.109 -0.135
H 1.304 2.175 1.125
H 0.684 -0.067 1.908
H -2.659 1.376 0.841
H -2.766 0.029 1.948
H -3.032 1.688 2.563

CC(=O)OC[C@@H](O)[C@@H](O)c1ccco1, C9H12O5

Rotational constants (GHz): 1.220, 0.399, 0.334

26
CC(=O)OC[C@@H](O)[C@@H](O)c1ccco1 C9H12O5
C -0.905 -4.096 -0.052
C -1.155 -2.698 -0.528
O -1.706 -2.412 -1.568
O -0.685 -1.797 0.336
C -0.939 -0.406 0.040
C -0.082 0.129 -1.101
O -0.730 0.045 -2.357
C 0.213 1.620 -0.931
O -0.993 2.354 -0.923
C 0.928 1.932 0.333
C 0.628 2.719 1.394
C 1.726 2.584 2.308
C 2.597 1.727 1.728
O 2.128 1.314 0.516
H 0.168 -4.273 -0.016
H -1.295 -4.221 0.955
H -1.372 -4.798 -0.733
H -0.695 0.104 0.967
H -1.996 -0.273 -0.184
H 0.868 -0.416 -1.106
H -1.193 -0.803 -2.380
H 0.835 1.911 -1.785
H -1.480 2.048 -1.696
H -0.259 3.317 1.497
H 1.845 3.063 3.263
H 3.548 1.325 2.023

CC(=O)OC[C@@H](O)[C@H](O)c1ccco1, C9H12O5

Rotational constants (GHz): 1.167, 0.458, 0.369

26
CC(=O)OC[C@@H](O)[C@H](O)c1ccco1 C9H12O5
C -1.603 2.363 -2.460
C -1.568 2.009 -1.006
O -2.510 2.097 -0.250
O -0.361 1.569 -0.643
C -0.130 1.329 0.762
C -0.695 0.022 1.287
O -2.082 0.070 1.564
C -0.417 -1.181 0.373
O -1.056 -2.313 0.918
C 1.036 -1.490 0.280
C 1.829 -2.367 0.943
C 3.155 -2.163 0.438
C 3.059 -1.180 -0.487
O 1.770 -0.753 -0.601
H -2.592 2.719 -2.723
H -0.855 3.123 -2.671
H -1.352 1.482 -3.048
H 0.953 1.314 0.843
H -0.535 2.160 1.337
H -0.191 -0.176 2.237
H -2.472 0.769 1.021
H -0.800 -0.960 -0.630
H -1.905 -1.992 1.245
H 1.497 -3.075 1.680
H 4.052 -2.684 0.722
H 3.771 -0.695 -1.130

CC(C)CC[C@@H](C)C#N, C8H15N

Rotational constants (GHz): 2.385, 0.954, 0.782

24
CC(C)CC[C@@H](C)C#N C8H15N
C -2.682 0.155 -1.032
C -1.231 0.409 -0.641
C -0.996 1.898 -0.414
C -0.880 -0.422 0.593
C 0.547 -0.268 1.106
C 1.635 -0.586 0.074
C 3.034 -0.469 0.677
C 1.432 -1.931 -0.480
N 1.267 -2.997 -0.897
H -2.863 -0.906 -1.204
H -2.946 0.697 -1.939
H -3.352 0.486 -0.236
H -0.601 0.081 -1.475
H -1.310 2.476 -1.282
H -1.574 2.245 0.446
H 0.053 2.129 -0.225
H -1.067 -1.476 0.371
H -1.567 -0.148 1.399
H 0.692 -0.925 1.967
H 0.721 0.751 1.457
H 1.550 0.110 -0.763
H 3.803 -0.698 -0.057
H 3.190 0.546 1.040
H 3.144 -1.155 1.516

NCNC(=O)OCC(N)=O, C4H9N3O3

Rotational constants (GHz): 2.128, 0.923, 0.729

19
NCNC(=O)OCC(N)=O C4H9N3O3
N 1.344 1.596 0.075
C 0.656 1.542 1.367
N -0.762 1.356 1.207
C -1.307 0.237 0.643
O -2.426 0.168 0.202
O -0.422 -0.784 0.684
C -0.779 -1.939 -0.075
C -0.154 -1.942 -1.459
N 0.632 -0.888 -1.761
O -0.377 -2.873 -2.208
H 1.152 2.476 -0.388
H 2.345 1.551 0.218
H 0.785 2.445 1.965
H 1.066 0.703 1.923
H -1.347 2.167 1.113
H -0.407 -2.801 0.470
H -1.857 -2.006 -0.182
H 0.820 -0.133 -1.115
H 1.038 -0.875 -2.679